**Computed deprotonation enthalpies (isolated molecules, 298.15 K, ±0.02 eV)**

CC(=O)NCC=CCC(=O)O

ion formed,atom,deprotonation enthalpy (eV)
CC(=O)NCC=CCC(=O)[O-],O,14.254
CC(=O)[N-]CC=CCC(=O)O,N,14.688
CC(=O)NCC=C[CH-]C(=O)O,C,15.010
[CH2-]C(=O)NCC=CCC(=O)O,C,15.333

CC(=O)c1cscc1Cc1ccccc1

ion formed,atom,deprotonation enthalpy (eV)
[CH2-]C(=O)c1cscc1Cc1ccccc1,C,15.537

C#CC(=O)CCC(=O)O

ion formed,atom,deprotonation enthalpy (eV)
C#CC(=O)[CH-]CC(=O)O,C,14.484
C#CC(=O)CCC(=O)[O-],O,14.708
[C-]#CC(=O)CCC(=O)O,C,15.124
C#CC(=O)C[CH-]C(=O)O,C,15.659

CC(=O)Oc1cc(CN)n[nH]1

ion formed,atom,deprotonation enthalpy (eV)
CC(=O)Oc1cc(CN)n[n-]1,N,14.758
[CH2-]C(=O)Oc1cc(CN)n[nH]1,C,15.229
CC(=O)Oc1cc(C[NH-])n[nH]1,N,17.047

O=C(CC(F)F)SCCCl

ion formed,atom,deprotonation enthalpy (eV)
O=C([CH-]C(F)F)SCCCl,C,14.700